# Conformers, computed (gas phase, atoms numbered as in the SMILES, hydrogens last, ±0.4 kJ/mol)

## N#C/C=C\[C@@H]1C[C@@H]1[C@@H]1CO1

conformer	shape	energy above the lowest (kJ/mol)
1	C3-C4-C5-C6 -148°; C6-C7-C8-C9 54°	0.0
2	C3-C4-C5-C6 -151°; C6-C7-C8-C9 173°	10.6
3	C3-C4-C5-C6 145°; C6-C7-C8-C9 178°	17.4
4	C3-C4-C5-C6 -37°; C6-C7-C8-C9 168°	20.0

## Cc1cc2c[nH]c(S(=O)(=O)c3cnc4ccccc4n3)c2cn1

conformer	shape	energy above the lowest (kJ/mol)
1	N6-C7-S8-O9 155°; C7-S8-C11-C12 -124°	0.0
2	N6-C7-S8-O9 -156°; C7-S8-C11-C12 120°	0.0
3	N6-C7-S8-O9 -155°; C7-S8-C11-C12 129°	0.1
4	N6-C7-S8-O9 10°; C7-S8-C11-C12 123°	1.2

## COCN1C=CNC=C1

conformer	shape	energy above the lowest (kJ/mol)
1	C1-O2-C3-N4 67°; O2-C3-N4-C5 -160°	0.0
2	C1-O2-C3-N4 -180°; O2-C3-N4-C5 68°	1.4

## CC(C)C[C@@](O)(C#N)c1ccc(C#N)cc1

conformer	shape	energy above the lowest (kJ/mol)
1	C1-C2-C4-C5 65°; C2-C4-C5-O6 169°; C4-C5-O6-H26 176°; C4-C5-C9-C10 -108°	0.0
2	C1-C2-C4-C5 168°; C2-C4-C5-O6 -169°; C4-C5-O6-H26 -175°; C4-C5-C9-C10 62°	1.7
3	C1-C2-C4-C5 174°; C2-C4-C5-O6 -47°; C4-C5-O6-H26 -178°; C4-C5-C9-C10 83°	1.9
4	C1-C2-C4-C5 93°; C2-C4-C5-O6 61°; C4-C5-O6-H26 56°; C4-C5-C9-C10 103°	4.8

## C[C@@H]1C[C@@H](OC[C@@H](/C=N\c2ncsn2)/N=C\C2(N(C)C)CC2)CS1

conformer	shape	energy above the lowest (kJ/mol)
1	C3-C4-O5-C6 -76°; C4-O5-C6-C7 159°; O5-C6-C7-C8 -180°; C6-C7-C8-N9 -104°; C8-N9-C10-N11 -129°	0.0
2	C3-C4-O5-C6 -82°; C4-O5-C6-C7 169°; O5-C6-C7-C8 66°; C6-C7-C8-N9 -87°; C8-N9-C10-N11 125°	4.1
3	C3-C4-O5-C6 -176°; C4-O5-C6-C7 160°; O5-C6-C7-C8 164°; C6-C7-C8-N9 90°; C8-N9-C10-N11 -74°	19.4
4	C3-C4-O5-C6 -79°; C4-O5-C6-C7 151°; O5-C6-C7-C8 167°; C6-C7-C8-N9 89°; C8-N9-C10-N11 -75°	24.8

## C[C@@H]1C[C@@H](OC[C@H](/C=N/c2ncsn2)/N=C\C2(N(C)C)CC2)CS1

conformer	shape	energy above the lowest (kJ/mol)
1	C3-C4-O5-C6 -157°; C4-O5-C6-C7 103°; O5-C6-C7-C8 -66°; C6-C7-C8-N9 103°; C8-N9-C10-N11 138°	0.0
2	C3-C4-O5-C6 -166°; C4-O5-C6-C7 97°; O5-C6-C7-C8 53°; C6-C7-C8-N9 120°; C8-N9-C10-N11 -140°	1.5
3	C3-C4-O5-C6 -174°; C4-O5-C6-C7 172°; O5-C6-C7-C8 -60°; C6-C7-C8-N9 126°; C8-N9-C10-N11 14°	9.9